Calculated proton affinities (isolated molecules, 298.15 K, ±0.6 kcal/mol)

**C=CC=C(F)C(=O)Br**

ion formed	atom	proton affinity (kcal/mol)
C=CC=C(F)C(=[OH+])Br	O	187.6

**C1=CC(Oc2ccccc2)OOC1**

ion formed	atom	proton affinity (kcal/mol)
C1=CC([OH+]c2ccccc2)OOC1	O	196.7
C1=CC(Oc2ccccc2)[OH+]OC1	O	188.2
C1=CC(Oc2ccccc2)O[OH+]C1	O	186.6

**O=C(Oc1cccc(C(O)c2cccs2)c1)c1ccc[nH]1**

ion formed	atom	proton affinity (kcal/mol)
OC(c1cccc(OC(=[OH+])c2ccc[nH]2)c1)c1cccs1	O	213.8

**NCc1ccc(C(N)=O)nc1**

ion formed	atom	proton affinity (kcal/mol)
NCc1ccc(C(N)=O)[nH+]c1	N	225.8
NCc1ccc(C(N)=[OH+])nc1	O	218.4
NC(=O)c1ccc(C[NH3+])cn1	N	212.8

**Nc1ccc(C2COO2)cc1**

ion formed	atom	proton affinity (kcal/mol)
[NH3+]c1ccc(C2COO2)cc1	N	207.2
Nc1ccc(C2C[OH+]O2)cc1	O	189.0

**CS(=O)(=O)c1cccc(OCC=O)c1**

ion formed	atom	proton affinity (kcal/mol)
CS(=O)(=[OH+])c1cccc(OCC=O)c1	O	197.8
CS(=O)(=O)c1cccc(OCC=[OH+])c1	O	187.2
CS(=O)(=O)c1cccc([OH+]CC=O)c1	O	186.0

**NCc1cc2ccc([N+](=O)[O-])cc2o1**

ion formed	atom	proton affinity (kcal/mol)
[NH3+]Cc1cc2ccc([N+](=O)[O-])cc2o1	N	211.2